# Electron affinities of radicals (computed, gas phase, 298.15 K, ±0.5 kcal/mol)

| radical | anion | electron affinity (kcal/mol) |
| --- | --- | --- |
| CCCOC(=O)[C](C)N | CCCOC(=O)[C-](C)N | 20.5 |
| COCC=CCC[NH] | COCC=CCC[NH-] | 21.7 |
| N[C](C(=O)O)C1CCC1 | N[C-](C(=O)O)C1CCC1 | 27.7 |
| C#CCNC(=O)[CH]O | C#CCNC(=O)[CH-]O | 28.2 |
| CCCOC(=O)C(C)[NH] | CCCOC(=O)C(C)[NH-] | 28.9 |
| N#CC(C[NH])CN | N#CC(C[NH-])CN | 36.0 |
| N#C[C](CN)CN | N#C[C-](CN)CN | 38.4 |
| CO[CH]C(=O)CC(N)=O | CO[CH-]C(=O)CC(N)=O | 45.6 |
| [O]CCC(=O)C[SiH3] | O=C(C[SiH3])CC[O-] | 58.5 |
| C#CCNC(=O)C[O] | C#CCNC(=O)C[O-] | 61.9 |
| O=C([CH][SiH3])CCO | O=C([CH-][SiH3])CCO | 63.8 |
| COCC(=O)[CH]C(N)=O | COCC(=O)[CH-]C(N)=O | 66.8 |
| [NH]c1ccnc(Cl)n1 | [NH-]c1ccnc(Cl)n1 | 70.9 |
| COCC(=O)CC([NH])=O | COCC(=O)CC([NH-])=O | 75.6 |
| C#CC[N]C(=O)CO | C#CC[N-]C(=O)CO | 77.4 |
| [C]#CCNC(=O)CO | [C-]#CCNC(=O)CO | 82.1 |